Distorted molecules, computed positions (Å) and forces (eV/Å, ±0.009). Atoms in the order of the SMILES, hydrogens last

**[SiH3]c1cccc(/C=C/[C@@H]2CO2)c1**

Energy above the relaxed shape: 1.283 eV

| atom | x (Å) | y (Å) | z (Å) | Fx (eV/Å) | Fy (eV/Å) | Fz (eV/Å) |
| --- | --- | --- | --- | --- | --- | --- |
| Si1 | 3.353 | -2.002 | -1.555 | -0.012 | 0.002 | 0.000 |
| C2 | 2.370 | -0.659 | -0.717 | 0.021 | 0.015 | 0.018 |
| C3 | 3.001 | 0.477 | -0.197 | -0.045 | -0.001 | -0.008 |
| C4 | 2.257 | 1.483 | 0.411 | 0.092 | -0.006 | 0.011 |
| C5 | 0.879 | 1.374 | 0.509 | -0.145 | -0.024 | 0.003 |
| C6 | 0.214 | 0.256 | -0.006 | 0.055 | 0.316 | 0.110 |
| C7 | -1.242 | 0.091 | 0.057 | 3.498 | -5.444 | -1.937 |
| C8 | -2.189 | 0.830 | 0.356 | -0.137 | 10.780 | 2.999 |
| C9 | -3.583 | 0.783 | 0.455 | -1.953 | -1.452 | -0.251 |
| C10 | -4.180 | -0.103 | 1.463 | 0.005 | -0.189 | -0.026 |
| O11 | -4.028 | -0.526 | 0.109 | -1.022 | -0.530 | 0.092 |
| C12 | 0.980 | -0.750 | -0.605 | -0.115 | -0.007 | -0.013 |
| H13 | 4.631 | -2.204 | -0.845 | -0.006 | 0.000 | -0.001 |
| H14 | 2.570 | -3.254 | -1.549 | 0.004 | 0.003 | 0.004 |
| H15 | 3.656 | -1.642 | -2.955 | 0.000 | 0.000 | -0.001 |
| H16 | 4.077 | 0.575 | -0.257 | 0.020 | 0.006 | 0.003 |
| H17 | 2.757 | 2.350 | 0.820 | -0.009 | -0.008 | -0.007 |
| H18 | 0.319 | 2.156 | 1.001 | -0.034 | -0.003 | -0.017 |
| H19 | -1.629 | -0.880 | -0.231 | 0.525 | -0.606 | -0.233 |
| H20 | -1.811 | 2.033 | 0.666 | -1.041 | -3.041 | -0.739 |
| H21 | -4.211 | 1.576 | 0.064 | 0.313 | 0.112 | -0.010 |
| H22 | -3.520 | -0.594 | 2.168 | -0.015 | 0.019 | 0.004 |
| H23 | -5.203 | 0.055 | 1.780 | 0.000 | 0.048 | -0.009 |
| H24 | 0.466 | -1.623 | -0.992 | 0.001 | 0.012 | 0.011 |

**N[C@@H](O)COc1ccccc1**

Energy above the relaxed shape: 5.421 eV

| atom | x (Å) | y (Å) | z (Å) | Fx (eV/Å) | Fy (eV/Å) | Fz (eV/Å) |
| --- | --- | --- | --- | --- | --- | --- |
| N1 | 0.626 | 3.488 | -1.357 | 0.956 | 0.411 | -2.912 |
| C2 | 1.114 | 2.111 | -0.985 | 11.499 | 14.378 | -9.298 |
| O3 | 2.284 | 2.356 | -0.208 | -1.909 | -1.763 | 0.730 |
| C4 | 0.131 | 1.378 | -0.759 | -12.939 | -10.356 | 7.611 |
| O5 | 0.752 | 0.144 | -0.347 | -0.545 | -1.860 | 0.132 |
| C6 | -0.026 | -0.878 | 0.224 | 0.374 | 1.234 | -1.081 |
| C7 | -1.431 | -0.922 | 0.419 | -0.836 | 5.249 | -1.861 |
| C8 | -2.162 | -1.951 | 0.912 | -1.748 | 1.174 | -0.703 |
| C9 | -1.404 | -3.019 | 1.210 | -5.163 | -3.408 | 2.416 |
| C10 | -0.135 | -3.004 | 1.046 | 8.355 | -4.164 | 0.932 |
| C11 | 0.691 | -1.980 | 0.517 | -2.934 | -2.338 | 1.539 |
| H12 | 1.248 | 4.280 | -1.806 | -1.048 | -3.054 | 1.359 |
| H13 | 0.216 | 3.865 | -0.588 | -1.440 | 1.562 | 2.666 |
| H14 | 1.499 | 1.940 | -2.032 | 0.062 | -1.132 | 0.827 |
| H15 | 2.182 | 1.510 | 0.208 | 1.637 | -0.996 | 1.601 |
| H16 | -0.723 | 1.093 | -1.455 | 1.598 | 1.241 | 0.118 |
| H17 | -0.446 | 1.531 | 0.299 | 0.789 | 1.094 | -2.199 |
| H18 | -2.008 | 0.039 | 0.113 | 1.048 | -1.716 | 0.520 |
| H19 | -3.276 | -1.921 | 0.961 | 1.230 | 0.061 | 0.104 |
| H20 | -1.861 | -3.916 | 1.684 | 0.267 | 0.706 | -0.529 |
| H21 | 0.433 | -4.081 | 1.477 | -1.359 | 3.333 | -1.532 |
| H22 | 1.688 | -2.221 | 0.446 | 2.104 | 0.346 | -0.438 |

**CC(=O)C[C@@H]1COC(=O)[C@H]1[N+](=O)[O-]**

Energy above the relaxed shape: 7.251 eV

| atom | x (Å) | y (Å) | z (Å) | Fx (eV/Å) | Fy (eV/Å) | Fz (eV/Å) |
| --- | --- | --- | --- | --- | --- | --- |
| C1 | -2.040 | 2.545 | 0.905 | 2.299 | -2.819 | 4.253 |
| C2 | -1.358 | 1.567 | -0.039 | 2.485 | 0.304 | 9.598 |
| O3 | -1.779 | 1.381 | -1.051 | -3.817 | -1.239 | -10.453 |
| C4 | -0.338 | 0.602 | 0.565 | -5.153 | -3.975 | -3.143 |
| C5 | 0.254 | -0.465 | -0.457 | 0.021 | 12.187 | -0.237 |
| C6 | -0.690 | -1.259 | -1.036 | -2.654 | -4.184 | -8.266 |
| O7 | 0.179 | -2.558 | -1.640 | 0.417 | 4.005 | 4.152 |
| C8 | 1.355 | -2.414 | -0.775 | -0.909 | -2.677 | -2.320 |
| O9 | 2.149 | -3.309 | -0.904 | 0.131 | 1.644 | 1.185 |
| C10 | 1.262 | -1.111 | 0.156 | 5.100 | -7.673 | 3.440 |
| N11 | 2.768 | -0.665 | 0.465 | -14.463 | 3.661 | -27.028 |
| O12 | 3.084 | -0.157 | -0.700 | 1.015 | -0.388 | 1.899 |
| O13 | 3.296 | -0.705 | 1.328 | 12.996 | -1.747 | 22.405 |
| H14 | -2.810 | 2.966 | 0.464 | -3.469 | 2.154 | -2.520 |
| H15 | -2.549 | 1.958 | 1.806 | 1.394 | 0.942 | -1.706 |
| H16 | -1.406 | 3.302 | 1.347 | 0.298 | 0.028 | 0.098 |
| H17 | 0.252 | 1.194 | 1.011 | 5.538 | 3.720 | 3.238 |
| H18 | -0.889 | 0.086 | 1.350 | -0.119 | -0.200 | 0.162 |
| H19 | 0.675 | 0.320 | -1.196 | -0.196 | -1.721 | 0.424 |
| H20 | -1.229 | -0.914 | -2.099 | 1.567 | -0.489 | 3.232 |
| H21 | -1.428 | -1.619 | -0.414 | -1.469 | -1.217 | 1.393 |
| H22 | 1.092 | -1.491 | 1.162 | -1.009 | -0.316 | 0.192 |